# Conformers (calculated, gas phase, atoms numbered as in the SMILES, hydrogens last, ±0.1 kcal/mol)

## O=C(Nc1ccccc1)[C@H]1CCC[C@H]2NC[C@H]3NCN[C@@H]3[C@H]21

| conformer | shape | energy above the lowest (kcal/mol) |
| --- | --- | --- |
| 1 | O1-C2-N3-C4 8°; C2-N3-C4-C5 166°; O1-C2-C10-C11 -179°; C2 on C10 equatorial; N15 on C14 equatorial; C21 on C22 axial; C13 on C14 axial; N18 on C17 equatorial; N20 on C21 equatorial; C10 on C22 equatorial | 0.00 |
| 2 | O1-C2-N3-C4 -9°; C2-N3-C4-C5 -168°; O1-C2-C10-C11 -22°; C2 on C10 equatorial; N15 on C14 equatorial; C21 on C22 axial; C13 on C14 axial; N18 on C17 equatorial; N20 on C21 equatorial; C10 on C22 equatorial | 0.42 |
| 3 | O1-C2-N3-C4 -6°; C2-N3-C4-C5 166°; O1-C2-C10-C11 -3°; C2 on C10 equatorial; N15 on C14 equatorial; C21 on C22 axial; C13 on C14 axial; N18 on C17 equatorial; N20 on C21 equatorial; C10 on C22 equatorial | 2.69 |

## O=C(Nc1ccccc1)[C@H]1CCC[C@H]2NC[C@@H]3NCN[C@@H]3[C@@H]21

| conformer | shape | energy above the lowest (kcal/mol) |
| --- | --- | --- |
| 1 | O1-C2-N3-C4 -10°; C2-N3-C4-C5 -164°; O1-C2-C10-C11 -29°; C2 on C10 equatorial; N15 on C14 equatorial; C21 on C22 equatorial; C13 on C14 equatorial; N18 on C17 equatorial; N20 on C21 axial; C10 on C22 equatorial; hydrogen bond N3-H···N20 2.08 Å | 0.00 |
| 2 | O1-C2-N3-C4 -8°; C2-N3-C4-C5 -164°; O1-C2-C10-C11 -32°; C2 on C10 equatorial; N15 on C14 equatorial; C21 on C22 equatorial; C13 on C14 equatorial; N18 on C17 equatorial; N20 on C21 axial; C10 on C22 equatorial; hydrogen bond N3-H···N20 2.11 Å | 2.20 |
| 3 | O1-C2-N3-C4 1°; C2-N3-C4-C5 178°; O1-C2-C10-C11 138°; C2 on C10 equatorial; N15 on C14 equatorial; C21 on C22 equatorial; C13 on C14 equatorial; N18 on C17 equatorial; N20 on C21 axial; C10 on C22 equatorial; hydrogen bond N20-H···O1 2.25 Å | 5.90 |